## Computed acidities (isolated molecules, 298.15 K, ±0.5 kcal/mol)

### CSC1CCC(=O)C(C(N)=O)C1

ion formed	atom	deprotonation enthalpy (kcal/mol)
CSC1CCC(=O)[C-](C(N)=O)C1	C	337.2
CSC1C[CH-]C(=O)C(C(N)=O)C1	C	347.8
CSC1CCC(=O)C(C([NH-])=O)C1	N	350.5

### C#CC1CCOC1=O

ion formed	atom	deprotonation enthalpy (kcal/mol)
C#C[C-]1CCOC1=O	C	349.8
[C-]#CC1CCOC1=O	C	369.0